Computed effects of one substituent (gas phase, 298.15 K, machine-learned potential, ±0.5 kcal/mol):

**Deprotonation enthalpy**

substituent: molecule; product; deprotonation enthalpy (kcal/mol)
- nitro: O=[N+]([O-])C(O)S; O=[N+]([O-])[C-](O)S; 341.0
- formyl: O=CC(O)S; O=C[C-](O)S; 349.9
- acetyl: CC(=O)C(O)S; CC(=O)[C-](O)S; 353.8
- carboxy: O=C(O)C(O)S; O=C(O)[C-](O)S; 356.6
- cyano: N#CC(O)S; N#C[C-](O)S; 358.5
- methylsulfonyl: CS(=O)(=O)C(O)S; CS(=O)(=O)[C-](O)S; 359.2
- methoxycarbonyl: COC(=O)C(O)S; COC(=O)[C-](O)S; 361.5
- carbamoyl: NC(=O)C(O)S; NC(=O)[C-](O)S; 363.0

**Proton affinity**

substituent: molecule; product; proton affinity (kcal/mol)
- cyano: CN(C)C(N)(C#N)CC#N; CN(C)C(N)(C#[NH+])CC#N; 188.2
- 4-(trifluoromethyl)phenyl: CN(C)C(N)(C#N)Cc1ccc(C(F)(F)F)cc1; CN(C)C(N)(C#[NH+])Cc1ccc(C(F)(F)F)cc1; 193.1
- H: CN(C)C(C)(N)C#N; CN(C)C(C)(N)C#[NH+]; 194.8
- methylthio: CSCC(N)(C#N)N(C)C; CSCC(N)(C#[NH+])N(C)C; 195.7
- amino: CN(C)C(N)(C#N)CN; CN(C)C(N)(C#[NH+])CN; 196.6
- acetamido: CC(=O)NCC(N)(C#N)N(C)C; CC(=O)NCC(N)(C#[NH+])N(C)C; 196.7
- isopropenyl: C=C(C)CC(N)(C#N)N(C)C; C=C(C)CC(N)(C#[NH+])N(C)C; 196.8